# Electron affinities of radicals, calculated (isolated molecules, 298.15 K, ±1.9 kJ/mol)

| radical | anion | electron affinity (kJ/mol) |
| --- | --- | --- |
| CC#CC(C)=N[O] | CC#CC(C)=N[O-] | 173.9 |
| C=C[CH]C(=O)C(C)=O | C=C[CH-]C(=O)C(C)=O | 218.0 |
| [CH2]C(=O)C(=O)CC=C | C=CCC(=O)C([CH2-])=O | 233.6 |
| [O]C(=O)C(O)C(=O)CO | O=C([O-])C(O)C(=O)CO | 451.2 |
| O=C(O)[C](O)C(=O)CO | O=C(O)[C-](O)C(=O)CO | 282.2 |
| C=CN1C=C[N]C=C1 | C=CN1C=C[N-]C=C1 | 75.4 |